**Vibrations (calculated, gas phase, harmonic)**

O=S(=O)(N[C@H]1Cc2cncnc2S1)C1CCCC1, C11H15N3O2S2:

Vibrational wavenumbers, cm⁻¹: 22, 24, 38, 68, 74, 124, 169, 175, 196, 247, 251, 275, 316, 322, 359, 390, 398, 439, 482, 494, 526, 539, 549, 564, 597, 631, 658, 713, 725, 766, 792, 836, 842, 883, 897, 917, 924, 932, 946, 950, 959, 1002, 1022, 1036, 1054, 1085, 1107, 1113, 1142, 1151, 1175, 1190, 1200, 1223, 1228, 1236, 1249, 1261, 1277, 1296, 1301, 1316, 1330, 1353, 1354, 1356, 1362, 1384, 1415, 1456, 1460, 1477, 1490, 1497, 1498, 1517, 1591, 1621, 3044, 3046, 3053, 3064, 3068, 3083, 3110, 3112, 3119, 3120, 3134, 3149, 3174, 3198, 3557
Zero-point energy: 7.183 eV
Entropy at 298.15 K (vibrations below 60 cm^-1 counted as 60): 536.7 J/(mol K)
Rotational constants (GHz): 0.715, 0.213, 0.191

O=C(OCS)c1ccccc1, C8H8O2S:

Vibrational wavenumbers, cm⁻¹: 42, 53, 105, 161, 179, 287, 327, 354, 410, 419, 456, 500, 624, 685, 698, 717, 729, 792, 822, 851, 868, 960, 989, 1002, 1015, 1019, 1047, 1070, 1098, 1134, 1176, 1195, 1296, 1308, 1335, 1350, 1373, 1468, 1486, 1530, 1633, 1652, 1773, 2716, 3109, 3181, 3187, 3198, 3206, 3215, 3223
Zero-point energy: 3.907 eV
Entropy at 298.15 K (vibrations below 60 cm^-1 counted as 60): 417.2 J/(mol K)
Rotational constants (GHz): 2.745, 0.466, 0.426

Cc1ccc(-c2ccc(N)cc2)[nH]1, C11H12N2:

Vibrational wavenumbers, cm⁻¹: 46, 70, 99, 114, 175, 245, 268, 280, 319, 358, 390, 414, 459, 478, 525, 601, 632, 645, 649, 674, 683, 736, 782, 825, 833, 843, 850, 944, 948, 970, 997, 1007, 1032, 1055, 1066, 1091, 1093, 1146, 1200, 1242, 1268, 1305, 1314, 1327, 1356, 1415, 1423, 1455, 1480, 1492, 1513, 1530, 1580, 1625, 1643, 1660, 1677, 3031, 3089, 3135, 3165, 3171, 3182, 3194, 3240, 3255, 3563, 3664, 3671
Zero-point energy: 5.654 eV
Entropy at 298.15 K (vibrations below 60 cm^-1 counted as 60): 444.8 J/(mol K)
Rotational constants (GHz): 2.799, 0.374, 0.336

C=C[C@H](CC)OC/C=C/F, C8H13FO:

Vibrational wavenumbers, cm⁻¹: 30, 60, 78, 92, 108, 160, 208, 217, 265, 309, 318, 374, 394, 453, 548, 591, 698, 780, 836, 888, 940, 948, 960, 972, 996, 1022, 1059, 1094, 1132, 1150, 1167, 1170, 1201, 1258, 1289, 1292, 1315, 1317, 1348, 1357, 1393, 1414, 1432, 1465, 1485, 1504, 1517, 1523, 1692, 1735, 2970, 2985, 3036, 3041, 3042, 3086, 3114, 3136, 3140, 3153, 3200, 3213, 3234
Zero-point energy: 5.325 eV
Entropy at 298.15 K (vibrations below 60 cm^-1 counted as 60): 453.3 J/(mol K)
Rotational constants (GHz): 1.925, 0.579, 0.471

C=C[C@H](CC)OC/C=C\F, C8H13FO:

Vibrational wavenumbers, cm⁻¹: 28, 49, 85, 100, 102, 185, 224, 232, 272, 298, 341, 396, 461, 487, 591, 672, 694, 765, 791, 880, 934, 945, 952, 969, 979, 1020, 1022, 1058, 1093, 1117, 1145, 1170, 1204, 1256, 1292, 1309, 1319, 1328, 1362, 1381, 1403, 1413, 1430, 1467, 1485, 1504, 1510, 1517, 1691, 1722, 2997, 3039, 3040, 3054, 3084, 3110, 3112, 3133, 3140, 3153, 3194, 3229, 3234
Zero-point energy: 5.342 eV
Entropy at 298.15 K (vibrations below 60 cm^-1 counted as 60): 444.8 J/(mol K)
Rotational constants (GHz): 1.573, 0.919, 0.721